# Bond dissociation enthalpies (calculated, isolated molecules, 298.15 K, ±2 kJ/mol)

## CS(=O)(=O)C1COC(=O)C1c1ccccc1

bond: radicals formed; bond dissociation enthalpy (kJ/mol)
- C-S: [CH3] + O=C1OCC([S](=O)=O)C1c1ccccc1; 309.9
- C-S: C[S](=O)=O + O=C1OC[CH]C1c1ccccc1; 295.9
- C-C: CS(=O)(=O)C1[CH]C(=O)OC1 + [c]1ccccc1; 409.8
- C-H: [CH2]S(=O)(=O)C1COC(=O)C1c1ccccc1 + [H]; 438.5
- C-H: CS(=O)(=O)[C]1COC(=O)C1c1ccccc1 + [H]; 412.6
- C-H: CS(=O)(=O)C1[CH]OC(=O)C1c1ccccc1 + [H]; 410.4
- C-H: CS(=O)(=O)C1COC(=O)[C]1c1ccccc1 + [H]; 353.2
- C-H: CS(=O)(=O)C1COC(=O)C1c1[c]cccc1 + [H]; 471.0
- C-H: CS(=O)(=O)C1COC(=O)C1c1c[c]ccc1 + [H]; 473.2
- C-H: CS(=O)(=O)C1COC(=O)C1c1cc[c]cc1 + [H]; 473.7

## CS(=O)C1C(=O)OCC1Br

- C-S: [CH3] + O=[S]C1C(=O)OCC1Br; 237.1
- C-S: C[S]=O + O=C1[CH]C(Br)CO1; 197.1
- C-Br: CS(=O)C1[CH]COC1=O + [Br]; 278.0
- C-H: [CH2]S(=O)C1C(=O)OCC1Br + [H]; 428.0
- C-H: CS(=O)[C]1C(=O)OCC1Br + [H]; 386.6
- C-H: CS(=O)C1C(=O)O[CH]C1Br + [H]; 396.5
- C-H: CS(=O)C1[C](Br)COC1=O + [H]; 401.2